# Vibrations, calculated (gas phase, harmonic)

## CC(C)c1ccc(O[C@H](O)S(N)(=O)=O)c(O)c1, C10H15NO5S

Vibrational wavenumbers, cm⁻¹: 27, 41, 69, 99, 104, 135, 167, 190, 213, 217, 234, 260, 263, 287, 293, 314, 343, 380, 414, 428, 452, 472, 483, 502, 510, 523, 564, 595, 636, 654, 666, 695, 702, 743, 752, 790, 845, 895, 895, 919, 933, 961, 963, 974, 1041, 1084, 1096, 1134, 1141, 1151, 1161, 1182, 1204, 1216, 1246, 1285, 1290, 1311, 1338, 1351, 1368, 1395, 1403, 1415, 1421, 1434, 1487, 1492, 1498, 1510, 1514, 1547, 1581, 1637, 1666, 3032, 3034, 3037, 3106, 3112, 3116, 3119, 3127, 3184, 3186, 3212, 3500, 3631, 3687, 3739
Zero-point energy: 160.1 kcal/mol
Entropy at 298.15 K (vibrations below 60 cm^-1 counted as 60): 544.7 J/(mol K)
Rotational constants (GHz): 1.001, 0.230, 0.218

## C=Cc1cccc(NCCCc2nncs2)c1[N+](=O)[O-], C13H14N4O2S

Vibrational wavenumbers, cm⁻¹: 15, 28, 33, 39, 61, 73, 94, 120, 158, 187, 191, 229, 260, 263, 332, 337, 350, 372, 391, 415, 484, 505, 543, 546, 553, 600, 609, 636, 642, 674, 682, 692, 731, 758, 773, 779, 806, 812, 824, 864, 870, 882, 910, 936, 938, 987, 990, 1008, 1028, 1054, 1066, 1088, 1095, 1138, 1155, 1175, 1201, 1225, 1244, 1268, 1292, 1317, 1326, 1340, 1342, 1362, 1387, 1392, 1411, 1434, 1444, 1461, 1483, 1488, 1505, 1507, 1514, 1547, 1589, 1626, 1648, 1681, 3038, 3062, 3064, 3089, 3115, 3118, 3155, 3185, 3189, 3213, 3221, 3246, 3248, 3562
Zero-point energy: 164.9 kcal/mol
Entropy at 298.15 K (vibrations below 60 cm^-1 counted as 60): 578.8 J/(mol K)
Rotational constants (GHz): 0.723, 0.160, 0.140

## CC(=O)c1nc(-c2ccccc2)co1, C11H9NO2

Vibrational wavenumbers, cm⁻¹: 17, 51, 90, 91, 112, 171, 200, 290, 307, 391, 406, 425, 503, 545, 558, 626, 640, 669, 699, 703, 733, 772, 803, 858, 936, 957, 970, 974, 991, 1008, 1018, 1047, 1048, 1098, 1102, 1144, 1169, 1175, 1200, 1270, 1308, 1332, 1366, 1379, 1416, 1470, 1476, 1485, 1523, 1573, 1610, 1636, 1663, 1765, 3058, 3131, 3174, 3178, 3187, 3197, 3207, 3214, 3297
Zero-point energy: 110.7 kcal/mol
Entropy at 298.15 K (vibrations below 60 cm^-1 counted as 60): 455.0 J/(mol K)
Rotational constants (GHz): 2.115, 0.342, 0.295